Tautomeric equilibria, computed (gas phase, 298.15 K, from a machine-learned potential, ±1.5 kJ/mol)

tautomer A	tautomer B	ΔH (A to B) (kJ/mol)	ΔG (A to B) (kJ/mol)
C=Cc1nc(Cl)c[nH]1	CC=C1N=CC(Cl)=N1	32.4	32.8
C=Cc1nc(Cl)c[nH]1	C=Cc1ncc(Cl)[nH]1	6.9	6.8